Calculated heats of reaction (isolated molecules, 298.15 K, ±2 kJ/mol):

| reaction | ΔH (kJ/mol) |
| --- | --- |
| C#CCC(CCN)=NCCl + Cl (hydrogen chloride) → C#CCC(CCN)=NC + ClCl (chlorine) | 118 |
| CC=CC1=NCCO1 → CC#CC1=NCCO1 + [H][H] (hydrogen) | 188 |